Cactus cut from different solids and heated, 1.5 ps at each temperature, calculated

{"cut from": "silver chloride", "atoms": "Ag21Cl21", "300 K": "loses its shape without heat", "700 K": "loses its shape without heat", "1100 K": "loses its shape without heat", "1600 K": "loses its shape without heat", "2200 K": "loses its shape without heat"}
{"cut from": "copper", "atoms": "Cu38", "300 K": "loses its shape without heat", "700 K": "loses its shape without heat", "1100 K": "loses its shape without heat", "1600 K": "loses its shape without heat", "2200 K": "loses its shape without heat"}
{"cut from": "gold", "atoms": "Au38", "300 K": "loses its shape without heat", "700 K": "loses its shape without heat", "1100 K": "loses its shape without heat", "1600 K": "loses its shape without heat", "2200 K": "loses its shape without heat"}
{"cut from": "silver chloride", "atoms": "Ag15Cl15", "300 K": "loses its shape without heat", "700 K": "loses its shape without heat", "1100 K": "loses its shape without heat", "1600 K": "loses its shape without heat", "2200 K": "loses its shape without heat"}
{"cut from": "potassium bromide", "atoms": "K21Br21", "300 K": "bends but holds", "700 K": "bends but holds", "1100 K": "rearranges", "1600 K": "loses its order", "2200 K": "loses its order"}
{"cut from": "silicon carbide", "atoms": "C16H40Si18", "300 K": "holds its shape", "700 K": "holds its shape", "1100 K": "holds its shape", "1600 K": "holds its shape", "2200 K": "holds its shape"}
{"cut from": "calcium oxide", "atoms": "Ca21O21", "300 K": "holds its shape", "700 K": "holds its shape", "1100 K": "bends but holds", "1600 K": "rearranges", "2200 K": "rearranges"}
{"cut from": "calcium oxide", "atoms": "Ca23O23", "300 K": "holds its shape", "700 K": "holds its shape", "1100 K": "bends but holds", "1600 K": "bends but holds", "2200 K": "bends but holds"}
{"cut from": "potassium bromide", "atoms": "K14Br14", "300 K": "loses its shape without heat", "700 K": "loses its shape without heat", "1100 K": "loses its shape without heat", "1600 K": "loses its shape without heat", "2200 K": "loses its shape without heat"}
{"cut from": "silicon carbide", "atoms": "C11H34Si12", "300 K": "holds its shape", "700 K": "holds its shape", "1100 K": "holds its shape", "1600 K": "holds its shape", "2200 K": "holds its shape"}
{"cut from": "calcium oxide", "atoms": "Ca20O20", "300 K": "bends but holds", "700 K": "bends but holds", "1100 K": "rearranges", "1600 K": "rearranges", "2200 K": "rearranges"}
{"cut from": "gallium nitride", "atoms": "Ga13N13", "300 K": "bends but holds", "700 K": "bends but holds", "1100 K": "loses a piece", "1600 K": "loses a piece", "2200 K": "loses its order and sheds a piece"}
{"cut from": "table salt", "atoms": "Na16Cl16", "300 K": "bends but holds", "700 K": "bends but holds", "1100 K": "rearranges", "1600 K": "loses its order", "2200 K": "loses its order and sheds a piece"}
{"cut from": "lithium fluoride", "atoms": "Li15F15", "300 K": "bends but holds", "700 K": "bends but holds", "1100 K": "rearranges", "1600 K": "loses its order", "2200 K": "loses its order"}
{"cut from": "lithium fluoride", "atoms": "Li16F16", "300 K": "bends but holds", "700 K": "bends but holds", "1100 K": "loses its order", "1600 K": "loses its order", "2200 K": "loses its order"}
{"cut from": "magnesium oxide", "atoms": "Mg14O14", "300 K": "bends but holds", "700 K": "bends but holds", "1100 K": "bends but holds", "1600 K": "rearranges", "2200 K": "loses its order"}
{"cut from": "silver", "atoms": "Ag38", "300 K": "bends but holds", "700 K": "bends but holds", "1100 K": "rearranges", "1600 K": "loses its order and draws into a ball", "2200 K": "loses its order and draws into a ball"}
{"cut from": "silicon carbide", "atoms": "C16H40Si18", "300 K": "holds its shape", "700 K": "holds its shape", "1100 K": "holds its shape", "1600 K": "holds its shape", "2200 K": "holds its shape"}
{"cut from": "zinc oxide", "atoms": "Zn12O12", "300 K": "loses its shape without heat", "700 K": "loses its shape without heat", "1100 K": "loses its shape without heat", "1600 K": "loses its shape without heat", "2200 K": "loses its shape without heat"}
{"cut from": "germanium", "atoms": "Ge37H40", "300 K": "holds its shape", "700 K": "holds its shape", "1100 K": "holds its shape", "1600 K": "holds its shape", "2200 K": "holds its shape"}
{"cut from": "silver", "atoms": "Ag28", "300 K": "loses its shape without heat", "700 K": "loses its shape without heat", "1100 K": "loses its shape without heat", "1600 K": "loses its shape without heat", "2200 K": "loses its shape without heat"}
{"cut from": "diamond", "atoms": "C30H38", "300 K": "holds its shape", "700 K": "holds its shape", "1100 K": "holds its shape", "1600 K": "holds its shape", "2200 K": "holds its shape"}
{"cut from": "silver chloride", "atoms": "Ag14Cl14", "300 K": "bends but holds", "700 K": "rearranges", "1100 K": "rearranges", "1600 K": "rearranges", "2200 K": "loses its order"}
{"cut from": "silicon", "atoms": "H46Si32", "300 K": "holds its shape", "700 K": "holds its shape", "1100 K": "holds its shape", "1600 K": "bends but holds", "2200 K": "bends but holds"}
{"cut from": "calcium oxide", "atoms": "Ca17O17", "300 K": "loses its shape without heat", "700 K": "loses its shape without heat", "1100 K": "loses its shape without heat", "1600 K": "loses its shape without heat", "2200 K": "loses its shape without heat"}
{"cut from": "gold", "atoms": "Au28", "300 K": "loses its shape without heat", "700 K": "loses its shape without heat", "1100 K": "loses its shape without heat", "1600 K": "loses its shape without heat", "2200 K": "loses its shape without heat"}
{"cut from": "germanium", "atoms": "Ge33H42", "300 K": "holds its shape", "700 K": "holds its shape", "1100 K": "bends but holds", "1600 K": "holds its shape", "2200 K": "loses a piece"}
{"cut from": "silver", "atoms": "Ag38", "300 K": "loses its shape without heat", "700 K": "loses its shape without heat", "1100 K": "loses its shape without heat", "1600 K": "loses its shape without heat", "2200 K": "loses its shape without heat"}
{"cut from": "table salt", "atoms": "Na18Cl18", "300 K": "bends but holds", "700 K": "bends but holds", "1100 K": "rearranges", "1600 K": "loses its order and draws into a ball", "2200 K": "loses its order"}
{"cut from": "copper", "atoms": "Cu38", "300 K": "loses its shape without heat", "700 K": "loses its shape without heat", "1100 K": "loses its shape without heat", "1600 K": "loses its shape without heat", "2200 K": "loses its shape without heat"}
{"cut from": "germanium", "atoms": "Ge22H28", "300 K": "holds its shape", "700 K": "holds its shape", "1100 K": "holds its shape", "1600 K": "holds its shape", "2200 K": "holds its shape"}
{"cut from": "cubic boron nitride", "atoms": "B14H34N14", "300 K": "holds its shape", "700 K": "holds its shape", "1100 K": "holds its shape", "1600 K": "holds its shape", "2200 K": "loses a piece"}
{"cut from": "calcium oxide", "atoms": "Ca14O14", "300 K": "bends but holds", "700 K": "bends but holds", "1100 K": "bends but holds", "1600 K": "bends but holds", "2200 K": "loses its order"}
{"cut from": "gold", "atoms": "Au44", "300 K": "loses its shape without heat", "700 K": "loses its shape without heat", "1100 K": "loses its shape without heat", "1600 K": "loses its shape without heat", "2200 K": "loses its shape without heat"}
{"cut from": "silicon carbide", "atoms": "C12H36Si11", "300 K": "holds its shape", "700 K": "holds its shape", "1100 K": "holds its shape", "1600 K": "holds its shape", "2200 K": "holds its shape"}
{"cut from": "lithium fluoride", "atoms": "Li17F17", "300 K": "bends but holds", "700 K": "bends but holds", "1100 K": "rearranges", "1600 K": "loses its order", "2200 K": "loses its order"}
{"cut from": "silicon carbide", "atoms": "C18H40Si18", "300 K": "holds its shape", "700 K": "holds its shape", "1100 K": "holds its shape", "1600 K": "holds its shape", "2200 K": "holds its shape"}
{"cut from": "germanium", "atoms": "Ge30H38", "300 K": "holds its shape", "700 K": "holds its shape", "1100 K": "holds its shape", "1600 K": "holds its shape", "2200 K": "bends but holds"}

Fish cut from table salt, Na20Cl20, heated, 1.5 ps at each temperature

temperature (K): 300, 700, 1100, 1600, 2200
bonds left from before heating: 95%, 89%, 76%, 57%, 33%
pieces: 1, 1, 1, 1, 3
outcome: bends but holds, bends but holds, rearranges, loses its order, loses its order and sheds a piece

Pieces at the end of 2200 K: Na17Cl17, Na2Cl2 and NaCl